Acidities (calculated, gas phase, 298.15 K, ±0.02 eV)

C#Cc1ccc(C(C)C)cc1

ion formed: atom, deprotonation enthalpy (eV)
[C-]#Cc1ccc(C(C)C)cc1: C, 16.127

C#Cc1ccc(C(N)=O)cc1

C#Cc1ccc(C([NH-])=O)cc1: N, 15.183
[C-]#Cc1ccc(C(N)=O)cc1: C, 15.823

C#Cc1ccc(C=O)cc1

[C-]#Cc1ccc(C=O)cc1: C, 15.695

C#Cc1ccc(CO)cc1

C#Cc1ccc(C[O-])cc1: O, 15.804
[C-]#Cc1ccc(CO)cc1: C, 15.943

C#Cc1ccc(N(C)C)cc1

[C-]#Cc1ccc(N(C)C)cc1: C, 16.266

C#Cc1ccc(NC(C)=O)cc1

C#Cc1ccc([N-]C(C)=O)cc1: N, 14.892
C#Cc1ccc(NC([CH2-])=O)cc1: C, 15.723
[C-]#Cc1ccc(NC(C)=O)cc1: C, 16.073

C#Cc1ccc(OC(F)(F)F)cc1

[C-]#Cc1ccc(OC(F)(F)F)cc1: C, 15.896

C#Cc1ccc(ON=O)cc1

[C-]#Cc1ccc(ON=O)cc1: C, 15.903